## Reaction enthalpies from bond strengths, computed (gas phase, 298.15 K, bond dissociation enthalpies in kJ/mol, ±2 kJ/mol)

N#CN1CC(O)CC1=O + hydrogen fluoride, F → N#CN1CC(F)CC1=O + water, O
Broken: C-O in N#CN1CC(O)CC1=O 391.0, F-H in hydrogen fluoride, F 570.3
Formed: C-F in N#CN1CC(F)CC1=O 466.0, O-H in water, O 496.4
ΔH = 961.3 - 962.4 = -1.1 kJ/mol

C#Cc1nc(Cc2ccccc2)co1 + bromine, BrBr → C#Cc1nc(Br)co1 + BrCc1ccccc1
Broken: C-C in C#Cc1nc(Cc2ccccc2)co1 416.3, Br-Br in bromine, BrBr 192.5
Formed: C-Br in C#Cc1nc(Br)co1 355.7, C-Br in BrCc1ccccc1 244.8
ΔH = 608.8 - 600.5 = 8.3 kJ/mol